Enthalpies of isomers (computed, gas phase, 298.15 K, ±0.01 eV):

**C7H10O3S3**

| isomer | relative enthalpy (eV) |
| --- | --- |
| COC(=O)S[C@@H]1SCS[C@H]1C(C)=O | 0.000 |
| COC(=O)S[C@@H]1SCS[C@@H]1C(C)=O | 0.103 |

**C11H15NS**

| isomer | relative enthalpy (eV) |
| --- | --- |
| C=C(C)/C=C/N(C)Cc1cccs1 | 0.000 |
| C=C(C)/C=C\N(C)Cc1cccs1 | 0.285 |